## Calculated reaction energies (isolated molecules, 298.15 K, ±0.4 to 0.9 kcal/mol)

reaction                                                                                           ΔH (kcal/mol)  Gibbs energy of reaction (kcal/mol)
C#CC(C)(C)CCC + methane, C ⇌ C#CC(C)(C)CC + ethane, CC                                             2.6            1.9
C#CC(C)(C)CCC + hydrogen, [H][H] ⇌ C=CC(C)(C)CCC                                                   -39.7          -30.6
C#CC(C)(C)CCC + chlorine, ClCl ⇌ C#CC(C)(C)CC(C)Cl + hydrogen chloride, Cl                         -30.5          -29.5
C#CC(C)(C)CCC + chlorine, ClCl ⇌ C#CC(C)(C)CCCCl + hydrogen chloride, Cl                           -29.1          -28.4
COC(=O)C=CC=O + hydrogen chloride, Cl ⇌ COC(=O)C(Cl)CC=O                                           -10.6          0.3
COC(=O)C=CC=O + methane, C ⇌ acrolein, C=CC=O + methyl acetate, COC(C)=O                           2.9            0.5
COC(=O)C=CC=O + methane, C ⇌ formaldehyde, C=O + CC=CC(=O)OC                                       9.2            7.9
COC(=O)C=CC=O + hydrogen cyanide, C#N ⇌ COC(=O)C=CC(O)C#N                                          -10.6          0.4
CS(=O)CCl + chlorine, ClCl ⇌ O=S(CCl)CCl + hydrogen chloride, Cl                                   -24.2          -23.6
CS(=O)CCl + chlorine, ClCl ⇌ CS(=O)C(Cl)Cl + hydrogen chloride, Cl                                 -24.8          -24.1
CS(=O)CCl + water, O ⇌ CS(=O)CO + hydrogen chloride, Cl                                            1.1            2.1
C=CC1CCN(c2ccccc2)C1 + bromine, BrBr ⇌ BrCC(Br)C1CCN(c2ccccc2)C1                                   -29.0          -16.9
C=CC1CCN(c2ccccc2)C1 + chlorine, ClCl ⇌ C=CC1CN(c2ccccc2)CC1Cl + hydrogen chloride, Cl             -29.8          -29.4
C=CC1CCN(c2ccccc2)C1 + chlorine, ClCl ⇌ C=CC1CCN(c2cccc(Cl)c2)C1 + hydrogen chloride, Cl           -30.3          -30.0
C=CC1CCN(c2ccccc2)C1 + nitric acid, O[N+](=O)[O-] ⇌ C=CC1CCN(c2cccc([N+](=O)[O-])c2)C1 + water, O  -32.1          -30.9
CON1CCC(CO)C1 + chlorine, ClCl ⇌ CON1CCC(Cl)(CO)C1 + hydrogen chloride, Cl                         -32.4          -32.1
CON1CCC(CO)C1 ⇌ C=C1CCN(OC)C1 + water, O                                                           9.4            -2.7
CON1CCC(CO)C1 + methane, C ⇌ methanol, CO + CON1CCC(C)C1                                           7.9            4.8
CON1CCC(CO)C1 ⇌ CON1CCC(C=O)C1 + hydrogen, [H][H]                                                  18.3           8.7
NCc1ccc(S)nn1 + nitric acid, O[N+](=O)[O-] ⇌ NCc1cc([N+](=O)[O-])c(S)nn1 + water, O                -24.7          -22.9
NCc1ccc(S)nn1 + chlorine, ClCl ⇌ NC(Cl)c1ccc(S)nn1 + hydrogen chloride, Cl                         -33.7          -32.9
NCc1ccc(S)nn1 + chlorine, ClCl ⇌ NCc1nnc(S)cc1Cl + hydrogen chloride, Cl                           -28.1          -27.7
NCc1ccc(S)nn1 + methane, C ⇌ methylamine, CN + Cc1ccc(S)nn1                                        4.4            2.1
Cn1cnnc1 + chlorine, ClCl ⇌ Cn1cnnc1Cl + hydrogen chloride, Cl                                     -27.0          -26.4
Cn1cnnc1 + chlorine, ClCl ⇌ ClCn1cnnc1 + hydrogen chloride, Cl                                     -26.4          -25.6
Cn1cnnc1 + nitric acid, O[N+](=O)[O-] ⇌ Cn1cnnc1[N+](=O)[O-] + water, O                            -21.9          -19.9
C#CCC1CC1C + methane, C ⇌ acetylene, C#C + CCC1CC1C                                                6.9            6.8
C#CCC1CC1C + chlorine, ClCl ⇌ C#CCC1C(C)C1Cl + hydrogen chloride, Cl                               -27.9          -27.7
C#CCC1CC1C + chlorine, ClCl ⇌ C#CCC1(Cl)CC1C + hydrogen chloride, Cl                               -29.7          -29.1
C#CCC1CC1C + hydrogen, [H][H] ⇌ C#CCCCCC                                                           -34.7          -27.2